# Acidities (computed, gas phase, 298.15 K, machine-learned potential, ±0.6 kcal/mol)

## CC#CC=NC(=O)Cc1ccc(OC)cc1

ion formed: atom | deprotonation enthalpy (kcal/mol)
CC#CC=NC(=O)[CH-]c1ccc(OC)cc1: C | 345.3

## O=C(CF)CCC(=O)c1cccs1

O=C([CH-]CC(=O)c1cccs1)CF: C | 345.3
O=C(CF)C[CH-]C(=O)c1cccs1: C | 346.7
O=C([CH-]F)CCC(=O)c1cccs1: C | 355.4

## CC(O)CCC#N

CC([O-])CCC#N: O | 362.3
CC(O)C[CH-]C#N: C | 365.5

## OCC(O)CCc1ccccc1

[O-]C(CO)CCc1ccccc1: O | 359.0
[O-]CC(O)CCc1ccccc1: O | 360.9